Relaxed molecules: calculated positions (Å); atoms in no particular order

atom x y z
O1 -2.996 -0.660 0.087
C2 0.973 0.793 0.893
C3 3.294 0.523 0.373
C4 -1.327 -0.839 -1.690
H5 -2.126 -0.565 -2.362
H6 -2.686 -0.813 2.133
H7 -2.589 0.833 1.467
C8 -3.106 -0.127 1.392
C9 -1.673 -0.910 -0.247
H10 -1.353 1.172 -0.806
C11 2.303 0.899 1.272
C12 0.615 0.320 -0.373
H13 1.374 -0.404 -2.241
H14 3.752 -0.234 -1.576
H15 -4.164 0.014 1.593
C16 1.629 -0.045 -1.254
H17 -1.180 -1.661 0.365
Cl18 4.958 0.641 0.840
C19 2.969 0.051 -0.889
C20 -0.823 0.229 -0.746
H21 2.576 1.264 2.251
H22 0.197 1.078 1.592
H23 -0.621 -1.561 -2.072

Bonds of each atom but hydrogen, with their lengths:
O1: C8 1.414, C9 1.387
C2: C11 1.387, C12 1.398, H22 1.083
C3: C11 1.390, Cl18 1.732, C19 1.386
C4: H5 1.079, C9 1.486, C20 1.512, H23 1.080
C8: O1 1.414, H6 1.094, H7 1.093, H15 1.086
C9: O1 1.387, C4 1.486, H17 1.087, C20 1.506
C11: C2 1.387, C3 1.390, H21 1.080
C12: C2 1.398, C16 1.392, C20 1.488
C16: C12 1.392, H13 1.081, C19 1.392
Cl18: C3 1.732
C19: C3 1.386, H14 1.080, C16 1.392
C20: C4 1.512, C9 1.506, H10 1.083, C12 1.488

Aromatic bonds: C2:C11, C2:C12, C3:C11, C3:C19, C12:C16, C16:C19

SMILES: CO[C@H]1C[C@@H]1c1ccc(Cl)cc1

Atoms in the order of the SMILES: C8, O1, C9, C4, C20, C12, C2, C11, C3, Cl18, C19, C16


atom x y z
C1 0.489 0.941 -2.121
C2 -0.042 -1.308 -0.576
C3 0.639 -0.228 -0.010
H4 -1.986 0.143 3.683
H5 -0.508 -0.102 -3.708
H6 0.696 1.819 -2.718
C7 1.070 -0.284 1.430
Si8 -1.251 0.556 2.479
O9 -0.020 -0.516 2.313
H10 1.416 1.739 -0.355
H11 -0.706 1.922 2.644
C12 -0.455 -1.262 -1.899
H13 1.575 0.648 1.698
H14 -0.984 -2.101 -2.328
C15 0.896 0.895 -0.790
H16 -0.255 -2.176 0.033
C17 -0.187 -0.136 -2.677
H18 1.769 -1.104 1.589
H19 -2.158 0.556 1.314

Bonds of each atom but hydrogen, with their lengths:
C1: H6 1.082, C15 1.393, C17 1.388
C2: C3 1.397, C12 1.387, H16 1.082
C3: C2 1.397, C7 1.504, C15 1.391
C7: C3 1.504, O9 1.422, H13 1.093, H18 1.089
Si8: H4 1.470, O9 1.641, H11 1.480, H19 1.476
O9: C7 1.422, Si8 1.641
C12: C2 1.387, H14 1.081, C17 1.395
C15: C1 1.393, C3 1.391, H10 1.083
C17: C1 1.388, H5 1.080, C12 1.395

Aromatic bonds: C1:C15, C1:C17, C2:C3, C2:C12, C3:C15, C12:C17

SMILES: [SiH3]OCc1ccccc1

Atoms in the order of the SMILES: Si8, O9, C7, C3, C2, C12, C17, C1, C15